# Conformers of C/C(=C/OC(F)(F)F)CCl (calculated, gas phase, atoms numbered as in the SMILES, hydrogens last, machine-learned potential, ±0.1 kcal/mol)

conformer  shape                                                   relative energy (kcal/mol)
1          C2-C3-O4-C5 -163°; C3-O4-C5-F6 -62°; C1-C2-C9-Cl10 68°  0.00
2          C2-C3-O4-C5 164°; C3-O4-C5-F6 61°; C1-C2-C9-Cl10 67°    0.01